**Calculated tautomeric equilibria (gas phase, 298.15 K, machine-learned potential, ±2 kJ/mol)**

tautomer A: tautomer B, ΔH (A to B) (kJ/mol), ΔG (A to B) (kJ/mol), B at equilibrium (%)
O=CN=C(S)Nc1ccco1: O=CNC(=S)Nc1ccco1, -58, -57, >99
O=CN=C(S)N=C1CC=CO1: O=CNC(=S)Nc1ccco1, -98, -93, >99
O=CNC(=S)N=C1CC=CO1: O=CNC(=S)Nc1ccco1, -45, -44, >99
OC=NC(=S)N=C1CC=CO1: O=CNC(=S)Nc1ccco1, -100, -98, >99